## Enthalpies of homolysis of CC(C)(C)CC(O)CC(F)(F)F (calculated, gas phase, 298.15 K, ±2 kJ/mol)

bond	radicals formed	enthalpy of homolysis (kJ/mol)
C-C	[CH3] + C[C](C)CC(O)CC(F)(F)F	357
C-C	C[C](C)C + [CH2]C(O)CC(F)(F)F	362
C-C	[CH2]C(C)(C)C + O[CH]CC(F)(F)F	357
C-O	CC(C)(C)C[CH]CC(F)(F)F + [OH]	391
C-C	CC(C)(C)C[CH]O + [CH2]C(F)(F)F	368
C-C	[CH2]C(O)CC(C)(C)C + F[C](F)F	425
C-F	CC(C)(C)CC(O)C[C](F)F + [F]	532
C-H	[CH2]C(C)(C)CC(O)CC(F)(F)F + [H]	428
C-H	CC(C)(C)[CH]C(O)CC(F)(F)F + [H]	414
C-H	CC(C)(C)C[C](O)CC(F)(F)F + [H]	387
O-H	CC(C)(C)CC([O])CC(F)(F)F + [H]	445
C-H	CC(C)(C)CC(O)[CH]C(F)(F)F + [H]	429